Electron affinities of radicals, computed (gas phase, 298.15 K, ±2 kJ/mol)

radical	anion	electron affinity (kJ/mol)
[CH2]C(=O)NCCF	[CH2-]C(=O)NCCF	162
CC(=O)[N]CCF	CC(=O)[N-]CCF	281
[NH]CCC(=O)c1cccc(O)c1	[NH-]CCC(=O)c1cccc(O)c1	121
NC[CH]C(=O)c1cccc(O)c1	NC[CH-]C(=O)c1cccc(O)c1	219
NCCC(=O)c1cccc([O])c1	NCCC(=O)c1cccc([O-])c1	258
CCCC=CC(=O)[CH]c1ccccc1	CCCC=CC(=O)[CH-]c1ccccc1	209
[CH2]C(=O)OCNc1cccc(C(C)C)c1	[CH2-]C(=O)OCNc1cccc(C(C)C)c1	198
CC(=O)OC[N]c1cccc(C(C)C)c1	CC(=O)OC[N-]c1cccc(C(C)C)c1	204
[CH2]C(=O)OOCC1CO1	[CH2-]C(=O)OOCC1CO1	209